Bonds broken and formed (calculated, gas phase, 298.15 K, bond dissociation enthalpies in kJ/mol, machine-learned potential, ±2 kJ/mol)

N#CCNC(=O)CC(N)=O + ClCl -> NC(=O)Cl + N#CCNC(=O)CCl
Broken: C-C in N#CCNC(=O)CC(N)=O 361.4, Cl-Cl in ClCl 242.0
Formed: C-Cl in NC(=O)Cl 353.2, C-Cl in N#CCNC(=O)CCl 333.5
ΔH = 603.4 - 686.7 = -83.3 kJ/mol